Conformers of CC(=O)Oc1ccc(CC#N)s1 (calculated, gas phase, atoms numbered as in the SMILES, hydrogens last, ±0.1 kcal/mol):

conformer  shape                                                  relative energy (kcal/mol)
1          C1-C2-O4-C5 -179°; C2-O4-C5-C6 -19°; C7-C8-C9-C10 -2°  0.00
2          C1-C2-O4-C5 -180°; C2-O4-C5-C6 -3°; C7-C8-C9-C10 120°  0.43
3          C1-C2-O4-C5 -179°; C2-O4-C5-C6 -96°; C7-C8-C9-C10 64°  1.26
4          C1-C2-O4-C5 -1°; C2-O4-C5-C6 89°; C7-C8-C9-C10 -7°     3.44
5          C1-C2-O4-C5 -1°; C2-O4-C5-C6 -91°; C7-C8-C9-C10 113°   3.84